Calculated positions (nm), relaxed molecules. Atoms in no particular order

atom x y z
H1 -0.0665 -0.0600 -0.3608
H2 0.0247 -0.0496 0.2727
H3 0.1207 -0.1279 -0.1249
C4 -0.0659 -0.0412 0.2124
H5 -0.1108 0.0571 0.2274
H6 0.1357 0.0378 -0.1826
H7 -0.1368 -0.1174 0.2432
N8 0.2841 -0.0057 0.1478
H9 0.0212 0.2000 0.1079
C10 0.0714 -0.0306 -0.1273
C11 0.0566 0.0208 0.0153
N12 0.0228 0.1605 0.0150
Si13 -0.0934 -0.0519 -0.2159
O14 -0.0388 -0.0657 0.0754
H15 -0.1805 0.0652 -0.1915
H16 -0.0669 0.1748 -0.0294
H17 -0.1633 -0.1739 -0.1728
C18 0.1856 0.0076 0.0887

Bonds of each atom but hydrogen, with their lengths:
C4: H2 0.1092, H5 0.1091, H7 0.1085, O14 0.1418
N8: C18 0.1156
C10: H3 0.1091, H6 0.1090, C11 0.1523, Si13 0.1883
C11: C10 0.1523, N12 0.1437, O14 0.1421, C18 0.1490
N12: H9 0.1010, C11 0.1437, H16 0.1011
Si13: H1 0.1476, C10 0.1883, H15 0.1480, H17 0.1471
O14: C4 0.1418, C11 0.1421
C18: N8 0.1156, C11 0.1490

Triple bond: N8#C18

SMILES: CO[C@@](N)(C#N)C[SiH3]

Atoms in the order of the SMILES: C4, O14, C11, N12, C18, N8, C10, Si13


atom x y z
H1 0.0713 0.1760 -0.0064
C2 0.0366 -0.2205 0.0356
H3 0.0574 0.1779 -0.1819
Br4 -0.1836 0.0016 -0.2340
C5 -0.2397 0.3266 -0.0457
C6 0.0389 0.1178 -0.0930
O7 0.1358 -0.0497 0.1393
H8 -0.2907 0.4187 -0.0325
H9 -0.1320 0.0290 0.0051
H10 0.0907 -0.0687 -0.1887
H11 0.0046 -0.3360 0.2269
H12 0.1282 -0.1177 0.3347
C13 0.0954 -0.0994 0.0186
H14 -0.0052 -0.2815 -0.0425
C15 -0.1110 0.0966 -0.0774
C16 -0.1832 0.2212 -0.0609
C17 0.0413 -0.2487 0.1761
H18 0.2244 0.0117 -0.1076
C19 0.1184 -0.0126 -0.0996
C20 0.1021 -0.1422 0.2335

Bonds of each atom but hydrogen, with their lengths:
C2: C13 0.1357, H14 0.1076, C17 0.1434
Br4: C15 0.1970
C5: H8 0.1061, C16 0.1206
C6: H1 0.1093, H3 0.1089, C15 0.1522, C19 0.1529
O7: C13 0.1366, C20 0.1363
C13: C2 0.1357, O7 0.1366, C19 0.1484
C15: Br4 0.1970, C6 0.1522, H9 0.1087, C16 0.1449
C16: C5 0.1206, C15 0.1449
C17: C2 0.1434, H11 0.1075, C20 0.1354
C19: C6 0.1529, H10 0.1089, C13 0.1484, H18 0.1090
C20: O7 0.1363, H12 0.1073, C17 0.1354

Triple bond: C5#C16
Aromatic bonds: C2:C13, C2:C17, O7:C13, O7:C20, C17:C20

C15 [C@@H]: H9, Br4, C6 clockwise seen from C16

SMILES: C#C[C@@H](Br)CCc1ccco1

Atoms in the order of the SMILES: C5, C16, C15, Br4, C6, C19, C13, C2, C17, C20, O7